**Reaction enthalpies from bond strengths, calculated (gas phase, 298.15 K, bond dissociation enthalpies in kcal/mol, ±0.6 kcal/mol)**

CC(C)COC(=O)C(O)C(N)=O + F → CC(C)F + COC(=O)C(O)C(N)=O
Broken: C-C in CC(C)COC(=O)C(O)C(N)=O 90.6, F-H in F 136.3
Formed: C-F in CC(C)F 115.3, C-H in COC(=O)C(O)C(N)=O 100.9
ΔH = 226.9 - 216.2 = 10.7 kcal/mol